# Geometry (calculated, isolated molecules, Å, at the energy minimum)

## C1CC1[C@@H]1CO1, C5H8O

Rotational constants (GHz): 8.405, 2.714, 2.672

14
C1CC1[C@@H]1CO1 C5H8O
O -0.147 0.653 -1.616
H 1.576 1.424 -0.641
C 0.466 -0.445 -0.940
C -0.448 0.530 1.269
C -1.369 -0.588 0.864
H 1.876 0.621 -2.270
H -0.165 0.609 2.307
C 0.085 -0.632 0.487
H -1.718 -1.268 1.625
H -2.070 -0.374 0.071
H 0.507 -1.349 -1.539
H 0.703 -1.341 1.021
C 1.265 0.696 -1.380
H -0.562 1.464 0.740

## C1[C@@H]([C@@H]2CO2)[C@@H]1[C@@H]1CO1, C7H10O2

Rotational constants (GHz): 3.592, 1.045, 0.935

19
C1[C@@H]([C@@H]2CO2)[C@@H]1[C@@H]1CO1 C7H10O2
H 0.803 -2.132 0.727
H 0.532 0.167 2.798
H 1.238 0.138 -3.351
C 1.025 0.290 -2.301
H 0.882 1.196 0.451
C 0.670 -1.734 1.726
C -0.358 0.412 -1.844
H -2.107 0.834 1.121
H -1.361 2.128 0.056
C -1.316 1.123 0.447
H 1.771 -0.066 -1.601
C 0.268 -0.337 1.874
H 1.219 -2.228 2.518
C 0.052 0.547 0.697
C -0.762 0.054 -0.457
O -0.680 -1.391 2.056
H -1.142 0.356 -2.592
H -1.205 -0.927 -0.344
O 0.469 1.570 -1.980

## C=C(C)[C@@H]1C[C@H]1Br, C6H9Br

Rotational constants (GHz): 4.241, 0.810, 0.711

16
C=C(C)[C@@H]1C[C@H]1Br C6H9Br
H 0.887 -1.246 0.809
C 1.478 0.456 -1.303
C -0.214 0.436 1.650
H 1.827 1.263 -0.656
C 0.140 -0.043 -0.846
H -0.883 0.356 -2.641
Br 0.791 0.403 3.273
H 1.439 0.819 -2.327
C -0.938 -0.030 -1.632
H -1.216 -1.489 2.054
H -1.892 -0.411 -1.297
C 0.108 -0.538 0.555
C -1.165 -0.675 1.348
H -0.484 1.443 1.373
H -2.101 -0.403 0.885
H 2.222 -0.341 -1.245

## C=C(C)[C@@H]1C[C@@H]1C(=O)OC, C8H12O2

Rotational constants (GHz): 2.081, 0.956, 0.839

22
C=C(C)[C@@H]1C[C@@H]1C(=O)OC C8H12O2
O 1.668 0.484 0.366
C -0.089 0.209 -2.598
H 0.316 -0.498 -3.308
H 2.723 -0.226 2.626
O 0.689 -0.327 2.219
C -0.708 2.078 -0.224
C 0.700 0.389 1.078
H 0.230 2.309 -0.706
C -1.300 0.745 -0.514
C 1.933 -0.965 2.523
C -0.917 -1.657 -1.178
H 0.047 1.261 -2.805
H -1.976 -1.884 -1.045
H -1.268 1.057 1.693
H -1.366 2.910 -0.032
H -0.521 -2.295 -1.964
C -0.622 1.004 0.831
H -0.418 -1.910 -0.240
H 1.772 -1.488 3.458
H 2.203 -1.663 1.734
H -2.377 0.670 -0.414
C -0.720 -0.205 -1.500

## C=C(C)[C@@H]1C[C@H]1C(C)(C)C, C10H18

Rotational constants (GHz): 2.280, 0.802, 0.708

28
C=C(C)[C@@H]1C[C@H]1C(C)(C)C C10H18
H 2.112 -2.806 1.884
H 0.831 2.307 -0.152
C 0.541 -1.333 1.863
C 0.912 0.210 -1.965
H -1.142 -1.572 3.117
H 1.788 0.232 -1.316
C -1.296 0.414 1.194
H -0.865 2.733 -0.415
C 1.860 -1.871 1.389
H 0.726 -0.827 -2.249
H -1.301 1.408 -3.084
H 2.658 -1.151 1.585
C 0.132 -0.052 1.233
H 1.840 -2.037 0.311
H 0.121 -2.920 3.182
H -2.389 1.193 -1.707
C 0.003 2.245 -0.858
H 0.877 0.733 1.307
H -2.050 -0.213 1.645
H -1.726 -0.217 -2.538
C -0.637 -0.081 -0.064
C -1.503 0.797 -2.203
C -0.304 0.803 -1.254
H -1.469 1.475 1.299
H 0.285 2.813 -1.745
H -0.944 -1.080 -0.357
C -0.202 -1.975 2.767
H 1.143 0.773 -2.871

## C=C(C)[C@@H]1C[C@H]1C(N)=O, C7H11NO

Rotational constants (GHz): 3.155, 0.946, 0.854

20
C=C(C)[C@@H]1C[C@H]1C(N)=O C7H11NO
H -3.052 1.472 -2.270
H -0.223 -0.554 -1.404
C 1.373 -0.141 0.763
H -0.577 0.618 1.399
C -2.036 0.539 -0.774
H 3.175 -1.214 0.945
H -0.422 -2.289 0.356
C 2.095 -1.243 0.977
H -1.876 -1.414 1.055
C -0.839 -0.313 -0.549
C -0.928 -1.355 0.543
H 1.708 1.919 1.242
H 1.627 -2.192 1.199
C -0.112 -0.135 0.773
O -2.785 0.869 0.128
H 3.090 1.125 0.476
N -2.225 0.945 -2.059
H 1.668 1.581 -0.477
H -1.664 0.591 -2.808
C 2.004 1.191 0.485